Computed enthalpies of homolysis (gas phase, 298.15 K, ±2 kJ/mol):

**CP(C)CCCCCO**

bond: radicals formed | enthalpy of homolysis (kJ/mol)
- O-H: CP(C)CCCCC[O] + hydrogen atom ([H]) | 437
- C-H: CP(C)CCC[CH]CO + hydrogen atom ([H]) | 416
- C-H: CP(C)CC[CH]CCO + hydrogen atom ([H]) | 415
- C-H: [CH2]P(C)CCCCCO + hydrogen atom ([H]) | 407
- C-H: CP(C)C[CH]CCCO + hydrogen atom ([H]) | 406
- C-H: CP(C)CCCC[CH]O + hydrogen atom ([H]) | 398
- C-H: CP(C)[CH]CCCCO + hydrogen atom ([H]) | 398
- C-O: [CH2]CCCCP(C)C + hydroxyl radical ([OH]) | 393
- C-C: [CH2]CCP(C)C + [CH2]CO | 373
- C-C: [CH2]CP(C)C + [CH2]CCO | 365
- C-C: [CH2]CCCP(C)C + [CH2]O | 360
- C-C: [CH2]P(C)C + [CH2]CCCO | 350
- C-P: methyl radical ([CH3]) + C[P]CCCCCO | 310
- C-P: C[P]C + [CH2]CCCCO | 303

**CCC1COC(=O)C1**

- C-H: [CH2]CC1COC(=O)C1 + hydrogen atom ([H]) | 425
- C-H: C[CH]C1COC(=O)C1 + hydrogen atom ([H]) | 414
- C-H: CC[C]1COC(=O)C1 + hydrogen atom ([H]) | 407
- C-H: CCC1[CH]OC(=O)C1 + hydrogen atom ([H]) | 407
- C-H: CCC1[CH]C(=O)OC1 + hydrogen atom ([H]) | 401
- C-C: methyl radical ([CH3]) + [CH2]C1COC(=O)C1 | 379
- C-C: ethyl radical ([CH2]C) + O=C1C[CH]CO1 | 367

**NC[N+](=O)[O-]**

- N-H: [NH]C[N+](=O)[O-] + hydrogen atom ([H]) | 425
- C-N: amino radical ([NH2]) + [CH2][N+](=O)[O-] | 372
- C-H: N[CH][N+](=O)[O-] + hydrogen atom ([H]) | 349
- C-N: [CH2]N + O=[N+][O-] | 238

**COCC(C)(C)C(C)=O**

- C-H: [CH2]C(C)(COC)C(C)=O + hydrogen atom ([H]) | 423
- C-H: [CH2]C(=O)C(C)(C)COC + hydrogen atom ([H]) | 403
- C-H: [CH2]OCC(C)(C)C(C)=O + hydrogen atom ([H]) | 403
- C-H: CO[CH]C(C)(C)C(C)=O + hydrogen atom ([H]) | 396
- C-O: methoxy radical (C[O]) + [CH2]C(C)(C)C(C)=O | 361
- C-O: methyl radical ([CH3]) + CC(=O)C(C)(C)C[O] | 350
- C-C: COCC(C)(C)[C]=O + methyl radical ([CH3]) | 349
- C-C: COC[C](C)C + acetyl radical (C[C]=O) | 339
- C-C: COC[C](C)C(C)=O + methyl radical ([CH3]) | 333
- C-C: [CH2]OC + C[C](C)C(C)=O | 314

**OC1COC(C2CC2)C1**

- C-H: OC1COC(C2[CH]C2)C1 + hydrogen atom ([H]) | 456
- C-H: OC1COC([C]2CC2)C1 + hydrogen atom ([H]) | 448
- O-H: [O]C1COC(C2CC2)C1 + hydrogen atom ([H]) | 442
- C-H: OC1[CH]C(C2CC2)OC1 + hydrogen atom ([H]) | 414
- C-H: O[C]1COC(C2CC2)C1 + hydrogen atom ([H]) | 402
- C-C: OC1C[CH]OC1 + [CH]1CC1 | 395
- C-O: hydroxyl radical ([OH]) + [CH]1COC(C2CC2)C1 | 395
- C-H: OC1[CH]OC(C2CC2)C1 + hydrogen atom ([H]) | 387
- C-H: OC1CO[C](C2CC2)C1 + hydrogen atom ([H]) | 382